# Reaction enthalpies from bond strengths (computed, isolated molecules, 298.15 K, bond dissociation enthalpies in kcal/mol, ±0.6 kcal/mol)

C=CCC(=NO)c1ccc(OC)o1 + O -> C=CO + COc1ccc(C(C)=NO)o1: ΔH 6.8 kcal/mol
  broken: C-C in C=CCC(=NO)c1ccc(OC)o1 88.8, O-H in O 118.6
  formed: C-O in C=CO 109.7, C-H in COc1ccc(C(C)=NO)o1 90.9